Conformers of C=C[C@H]1S[C@H](OC)N[C@H]2[C@@H](SC)CCS[C@]12O (computed, gas phase, atoms numbered as in the SMILES, hydrogens last, machine-learned potential, ±0.4 kJ/mol):

conformer: shape | ΔE (kJ/mol)
1: C1-C2-C3-S4 105°; S4-C5-O6-C7 67°; C9-C10-S11-C12 -154°; S15-C16-O17-H36 167°; C2 on C3 equatorial; O6 on C5 axial; C10 on C9 equatorial; S15 on C16 equatorial; O17 on C16 axial; N8 on C9 equatorial; S11 on C10 axial; O17 on C16 axial; C3 on C16 equatorial; hydrogen bond O17-H···N8 2.24 Å | 0.0
2: C1-C2-C3-S4 -96°; S4-C5-O6-C7 67°; C9-C10-S11-C12 -155°; S15-C16-O17-H36 169°; C2 on C3 equatorial; O6 on C5 axial; C10 on C9 equatorial; S15 on C16 equatorial; O17 on C16 axial; N8 on C9 equatorial; S11 on C10 axial; O17 on C16 axial; C3 on C16 equatorial; hydrogen bond O17-H···N8 2.27 Å | 10.1
3: C1-C2-C3-S4 105°; S4-C5-O6-C7 68°; C9-C10-S11-C12 87°; S15-C16-O17-H36 166°; hydrogen bond O17-H···N8 2.20 Å | 16.4
4: C1-C2-C3-S4 113°; S4-C5-O6-C7 68°; C9-C10-S11-C12 -157°; S15-C16-O17-H36 -37°; C2 on C3 equatorial; O6 on C5 axial; C10 on C9 equatorial; S15 on C16 equatorial; O17 on C16 axial; N8 on C9 equatorial; S11 on C10 axial; O17 on C16 axial; C3 on C16 equatorial | 19.1